# Geometry, calculated (gas phase, Å, at the energy minimum)

20
C8H8O4
C 0.838 -0.608 -1.304
O -1.826 1.176 0.069
H 0.999 1.381 -1.946
C 0.701 -0.972 1.156
C -0.848 1.867 0.229
H -1.857 3.424 0.406
C 0.838 0.709 -1.113
H 0.758 0.745 2.358
H -1.650 -0.653 -0.195
O -1.824 -1.601 -0.343
H 1.365 -2.396 -0.278
H 0.765 -1.643 2.002
C 0.700 0.345 1.355
H 1.007 -1.007 -2.295
C -0.716 -2.342 -0.386
H 1.242 2.183 0.392
C 0.620 -1.603 -0.203
O -0.920 3.187 0.425
C 0.575 1.336 0.230
O -0.766 -3.529 -0.559

Structure: O=C(O)[C@H]1C=C[C@@H](C(=O)O)C=C1